Conformers of C=CCOC(=O)CCOC, calculated (gas phase, atoms numbered as in the SMILES, hydrogens last, from a machine-learned potential, ±0.1 kcal/mol)

conformer: shape | ΔE (kcal/mol)
- 1: C1-C2-C3-O4 117°; C2-C3-O4-C5 81°; C3-O4-C5-O6 -1°; O4-C5-C7-C8 -138°; C5-C7-C8-O9 67° | 0.00
- 2: C1-C2-C3-O4 119°; C2-C3-O4-C5 81°; C3-O4-C5-O6 0°; O4-C5-C7-C8 153°; C5-C7-C8-O9 -70° | 0.01
- 3: C1-C2-C3-O4 -2°; C2-C3-O4-C5 179°; C3-O4-C5-O6 0°; O4-C5-C7-C8 145°; C5-C7-C8-O9 -69° | 0.16
- 4: C1-C2-C3-O4 1°; C2-C3-O4-C5 -178°; C3-O4-C5-O6 1°; O4-C5-C7-C8 -174°; C5-C7-C8-O9 -179° | 0.40
- 5: C1-C2-C3-O4 0°; C2-C3-O4-C5 -91°; C3-O4-C5-O6 -3°; O4-C5-C7-C8 177°; C5-C7-C8-O9 -180° | 0.63